## Bonds broken and formed (calculated, gas phase, 298.15 K, bond dissociation enthalpies in kcal/mol, machine-learned potential, ±0.5 kcal/mol)

CC(O)C=CC#N + Cl -> CC(O)(Cl)C=CC#N + [H][H]: ΔH 10.9 kcal/mol
  broken: C-H in CC(O)C=CC#N 74.8, Cl-H in Cl 103.0
  formed: C-Cl in CC(O)(Cl)C=CC#N 62.8, H-H in [H][H] 104.1

CC(O)C=CC=O + N -> CC(O)C=CC(N)=O + [H][H]: ΔH -4.7 kcal/mol
  broken: C-H in CC(O)C=CC=O 90.4, N-H in N 107.2
  formed: C-N in CC(O)C=CC(N)=O 98.2, H-H in [H][H] 104.1

CC=CC(O)Cl + ClCl -> OC(Cl)Cl + CC=CCl: ΔH -18.8 kcal/mol
  broken: C-C in CC=CC(O)Cl 98.3, Cl-Cl in ClCl 57.8
  formed: C-Cl in OC(Cl)Cl 79.2, C-Cl in CC=CCl 95.7